Enthalpies of isomers (calculated, isolated molecules, 298.15 K):

C8H12BClF5NO3 (±0.3 kcal/mol)

isomer: ΔH relative to the lowest isomer listed (kcal/mol)
C[C@H]1[C@@H](OC(F)(F)F)[C@H](Cl)CN(B(O)O)[C@H]1C(F)F: 0.4
C[C@H]1[C@H](OC(F)(F)F)[C@H](Cl)CN(B(O)O)[C@H]1C(F)F: 0.3
C[C@H]1[C@H](OC(F)(F)F)[C@@H](Cl)CN(B(O)O)[C@H]1C(F)F: 2.0
C[C@H]1[C@@H](OC(F)(F)F)[C@H](Cl)CN(B(O)O)[C@@H]1C(F)F: 0.0

C12H25N3O3S (±0.8 kcal/mol)

CCO[C@]12COC[C@H](O)[C@]1(CC)[C@H](NC)N[C@@H](S)N2: 26.3
COCN(O)[C@H]1CCC[C@@H](N(C)C/C=N/O)CCS1: 101.3
CCN1CC[C@H]([C@H](NC)NC(=O)OC)S[C@H]1CCO: 0.0
NN[C@H](O[C@H]1SOC[C@H]1CCCO)[C@@H]1CCCCN1: 50.3
CN[C@H]1O[C@@H](N(N)C(C)(C)C)C[C@@H](C(=O)COC)S1: 46.2
CCO[C@]1(C)[C@H](NN)SC[C@@H](O)[C@@H]1N(CC)C(C)=O: 24.4

C13H14O2 (±0.7 kcal/mol)

O=C(O[C@@]12CC[C@@H]1CC2)c1ccccc1: 10.6
C=CCc1cccc(/C=C/C(=O)OC)c1: 2.0
COC(=O)CC=C=CCc1ccccc1: 16.7
C=C/C=C(/C(=O)CO)c1ccc(C)cc1: 6.7
COC(=O)/C=C/C=C/Cc1ccccc1: 0.0

C7H14N2O (±0.2 kcal/mol)

C1CC[C@H]2NCN[C@@H]2OC1: 3.9
C1CC[C@H]2NCN[C@H]2OC1: 0.0